Computed reaction enthalpies from bond strengths (isolated molecules, 298.15 K, bond dissociation enthalpies in kJ/mol, from a machine-learned potential, ±2 kJ/mol)

CB(C)CCC(=O)O + CCl → CCCB(C)C + O=C(O)Cl: ΔH 31.0 kJ/mol
  broken: C-C in CB(C)CCC(=O)O 390.6, C-Cl in CCl 349.7
  formed: C-C in CCCB(C)C 357.3, C-Cl in O=C(O)Cl 352.0

CCc1cccc(CC[N+](=O)[O-])c1 + N → N[N+](=O)[O-] + CCc1cccc(CC)c1: ΔH 71.0 kJ/mol
  broken: N-C in CCc1cccc(CC[N+](=O)[O-])c1 263.4, N-H in N 448.6
  formed: N-N in N[N+](=O)[O-] 215.4, C-H in CCc1cccc(CC)c1 425.6